Calculated bond dissociation enthalpies (gas phase, 298.15 K, ±2 kJ/mol):

CN(C)COC(=O)C(N)F:

bond	radicals formed	bond dissociation enthalpy (kJ/mol)
N-H	CN(C)COC(=O)C([NH])F + [H]	441
C-O	CN(C)C[O] + NC(F)[C]=O	421
C-F	CN(C)COC(=O)[CH]N + [F]	412
C-H	CN(C)[CH]OC(=O)C(N)F + [H]	402
C-H	[CH2]N(C)COC(=O)C(N)F + [H]	395
C-N	CN(C)COC(=O)[CH]F + [NH2]	371
C-H	CN(C)COC(=O)[C](N)F + [H]	371
C-O	[CH2]N(C)C + NC(F)C([O])=O	370
C-C	CN(C)CO[C]=O + N[CH]F	368
C-N	C[N]C + [CH2]OC(=O)C(N)F	353
C-N	[CH3] + C[N]COC(=O)C(N)F	343

C=CC(OC(C)=O)N(C)C:

bond	radicals formed	bond dissociation enthalpy (kJ/mol)
C-H	[CH]=CC(OC(C)=O)N(C)C + [H]	469
C-H	C=[C]C(OC(C)=O)N(C)C + [H]	461
C-O	C=CC([O])N(C)C + C[C]=O	419
C-H	[CH2]C(=O)OC(C=C)N(C)C + [H]	412
C-C	[CH]=C + CC(=O)O[CH]N(C)C	406
C-H	[CH2]N(C)C(C=C)OC(C)=O + [H]	402
C-C	C=CC(O[C]=O)N(C)C + [CH3]	386
C-H	C=C[C](OC(C)=O)N(C)C + [H]	353
C-N	C=CC([N]C)OC(C)=O + [CH3]	339
C-O	C=C[CH]N(C)C + CC([O])=O	304
C-N	C=C[CH]OC(C)=O + C[N]C	286

N#CCc1c2cc(C(F)(F)F)ccc2nc2ccnnc12:

bond	radicals formed	bond dissociation enthalpy (kJ/mol)
C-H	N#CCc1c2cc(C(F)(F)F)c[c]c2nc2ccnnc12 + [H]	485
C-H	N#CCc1c2cc(C(F)(F)F)[c]cc2nc2ccnnc12 + [H]	479
C-F	N#CCc1c2cc([C](F)F)ccc2nc2ccnnc12 + [F]	478
C-H	N#CCc1c2[c]c(C(F)(F)F)ccc2nc2ccnnc12 + [H]	477
C-H	N#CCc1c2cc(C(F)(F)F)ccc2nc2[c]cnnc12 + [H]	477
C-H	N#CCc1c2cc(C(F)(F)F)ccc2nc2c[c]nnc12 + [H]	468
C-C	N#CCc1c2c[c]ccc2nc2ccnnc12 + F[C](F)F	459
C-C	[C]#N + [CH2]c1c2cc(C(F)(F)F)ccc2nc2ccnnc12	425
C-C	[CH2]C#N + FC(F)(F)c1ccc2nc3ccnnc3[c]c2c1	406
C-H	N#C[CH]c1c2cc(C(F)(F)F)ccc2nc2ccnnc12 + [H]	342